## Bonds broken and formed (calculated, isolated molecules, 298.15 K, bond dissociation enthalpies in kcal/mol, ±0.6 kcal/mol)

C=CCC1C=C(C2CCC2)C1 + OO -> OC1CCC1 + C=CCC1C=C(O)C1: ΔH -56.3 kcal/mol
  broken: C-C in C=CCC1C=C(C2CCC2)C1 104.8, O-O in OO 50.1
  formed: C-O in OC1CCC1 97.7, C-O in C=CCC1C=C(O)C1 113.5

C=CCOC(C=C)C1CO1 + CCl -> CC1CO1 + C=CCOC(Cl)C=C: ΔH -4.7 kcal/mol
  broken: C-C in C=CCOC(C=C)C1CO1 77.6, C-Cl in CCl 83.6
  formed: C-C in CC1CO1 96.7, C-Cl in C=CCOC(Cl)C=C 69.2